## Computed conformers of C=C(CO/C=C\CC#N)OC(F)(F)F (isolated molecules, atoms numbered as in the SMILES, hydrogens last, from a machine-learned potential, ±0.4 kJ/mol)

conformer: shape | energy above the lowest (kJ/mol)
1: C1-C2-C3-O4 -4°; C2-C3-O4-C5 -79°; C3-O4-C5-C6 166°; C5-C6-C7-C8 -118°; C1-C2-O10-C11 -2° | 0.00
2: C1-C2-C3-O4 3°; C2-C3-O4-C5 80°; C3-O4-C5-C6 -177°; C5-C6-C7-C8 -125°; C1-C2-O10-C11 1° | 1.31
3: C1-C2-C3-O4 -119°; C2-C3-O4-C5 68°; C3-O4-C5-C6 -146°; C5-C6-C7-C8 131°; C1-C2-O10-C11 8° | 2.28
4: C1-C2-C3-O4 -121°; C2-C3-O4-C5 68°; C3-O4-C5-C6 176°; C5-C6-C7-C8 -119°; C1-C2-O10-C11 9° | 2.59
5: C1-C2-C3-O4 -111°; C2-C3-O4-C5 -86°; C3-O4-C5-C6 166°; C5-C6-C7-C8 -130°; C1-C2-O10-C11 7° | 3.33